# Conformers, computed (isolated molecules, atoms numbered as in the SMILES, hydrogens last, ±0.4 kJ/mol)

## O=C(CBr)OCC(F)(F)F

| conformer | shape | ΔE (kJ/mol) |
| --- | --- | --- |
| 1 | O1-C2-C3-Br4 97°; O1-C2-O5-C6 -3°; C2-O5-C6-C7 178°; O5-C6-C7-F8 61° | 0.00 |
| 2 | O1-C2-C3-Br4 -103°; O1-C2-O5-C6 5°; C2-O5-C6-C7 102°; O5-C6-C7-F8 -60° | 0.97 |
| 3 | O1-C2-C3-Br4 0°; O1-C2-O5-C6 0°; C2-O5-C6-C7 180°; O5-C6-C7-F8 60° | 2.31 |
| 4 | O1-C2-C3-Br4 10°; O1-C2-O5-C6 5°; C2-O5-C6-C7 102°; O5-C6-C7-F8 -178° | 2.74 |
| 5 | O1-C2-C3-Br4 -1°; O1-C2-O5-C6 4°; C2-O5-C6-C7 102°; O5-C6-C7-F8 -59° | 2.87 |

## O=C(CBr)OCC1CC1

| conformer | shape | ΔE (kJ/mol) |
| --- | --- | --- |
| 1 | O1-C2-C3-Br4 99°; O1-C2-O5-C6 -4°; C2-O5-C6-C7 -77°; O5-C6-C7-C8 -145° | 0.00 |
| 2 | O1-C2-C3-Br4 101°; O1-C2-O5-C6 -1°; C2-O5-C6-C7 95°; O5-C6-C7-C8 -85° | 0.62 |
| 3 | O1-C2-C3-Br4 104°; O1-C2-O5-C6 -1°; C2-O5-C6-C7 79°; O5-C6-C7-C8 145° | 0.83 |
| 4 | O1-C2-C3-Br4 -99°; O1-C2-O5-C6 4°; C2-O5-C6-C7 -179°; O5-C6-C7-C8 151° | 1.30 |
| 5 | O1-C2-C3-Br4 8°; O1-C2-O5-C6 2°; C2-O5-C6-C7 78°; O5-C6-C7-C8 77° | 3.06 |

## O=C(CBr)OCCl

| conformer | shape | ΔE (kJ/mol) |
| --- | --- | --- |
| 1 | O1-C2-C3-Br4 105°; O1-C2-O5-C6 0°; C2-O5-C6-Cl7 84° | 0.00 |
| 2 | O1-C2-C3-Br4 96°; O1-C2-O5-C6 -3°; C2-O5-C6-Cl7 175° | 7.31 |
| 3 | O1-C2-C3-Br4 0°; O1-C2-O5-C6 0°; C2-O5-C6-Cl7 -180° | 9.46 |
| 4 | O1-C2-C3-Br4 102°; O1-C2-O5-C6 173°; C2-O5-C6-Cl7 -76° | 23.36 |
| 5 | O1-C2-C3-Br4 4°; O1-C2-O5-C6 -174°; C2-O5-C6-Cl7 78° | 33.30 |